Enthalpies of isomers, calculated (gas phase, 298.15 K)

C16H15NO (±0.8 kcal/mol)

{"isomer": "CC(=O)c1cc(C2CC2)cc(-c2ccccc2)n1", "delta_h_relative_to_the_lowest_isomer_listed_kcal_per_mol": 3.8}
{"isomer": "CN(C)c1cc2ccc(-c3ccccc3)cc2o1", "delta_h_relative_to_the_lowest_isomer_listed_kcal_per_mol": 0.0}

C10H14N4OS2 (±0.7 kcal/mol)

{"isomer": "C1NCc2[nH]c(S[C@]34CC[C@H]3SCN4)nc2O1", "delta_h_relative_to_the_lowest_isomer_listed_kcal_per_mol": 24.7}
{"isomer": "O=C(Cc1nnn[nH]1)[C@]12CCCC[C@H]1SCS2", "delta_h_relative_to_the_lowest_isomer_listed_kcal_per_mol": 12.8}
{"isomer": "CN[C@H]1SC[C@H]2CC[C@]21C(=O)Nc1cnsn1", "delta_h_relative_to_the_lowest_isomer_listed_kcal_per_mol": 0.0}

C5H4F3NO3 (±0.2 kcal/mol)

{"isomer": "O=C[C@H]1NC(=O)[C@H]1OC(F)(F)F", "delta_h_relative_to_the_lowest_isomer_listed_kcal_per_mol": 0.6}
{"isomer": "O=C[C@H]1NC(=O)[C@@H]1OC(F)(F)F", "delta_h_relative_to_the_lowest_isomer_listed_kcal_per_mol": 0.0}